# Bonds broken and formed (computed, gas phase, 298.15 K, bond dissociation enthalpies in kJ/mol, machine-learned potential, ±2 kJ/mol)

C=CC(C=O)C1CC1 + OO -> C=CO + O=CC(O)C1CC1
Broken: C-C in C=CC(C=O)C1CC1 359.8, O-O in OO 209.5
Formed: C-O in C=CO 458.8, C-O in O=CC(O)C1CC1 351.7
ΔH = 569.3 - 810.5 = -241.2 kJ/mol